Computed conformers (gas phase, atoms numbered as in the SMILES, hydrogens last, from a machine-learned potential, ±0.1 kcal/mol):

C[C@H](NO)O[C@@H]1CS[C@@H](C)[C@H]1F

conformer,shape,energy above the lowest (kcal/mol)
1,C1-C2-N3-O4 -55°; C2-N3-O4-H18 -98°; C1-C2-O5-C6 -159°; C2-O5-C6-C7 -66°,0.00
2,C1-C2-N3-O4 177°; C2-N3-O4-H18 -126°; C1-C2-O5-C6 -160°; C2-O5-C6-C7 -111°,0.16
3,C1-C2-N3-O4 -178°; C2-N3-O4-H18 -128°; C1-C2-O5-C6 -145°; C2-O5-C6-C7 -146°,0.49
4,C1-C2-N3-O4 -179°; C2-N3-O4-H18 -127°; C1-C2-O5-C6 -143°; C2-O5-C6-C7 -157°,0.54
5,C1-C2-N3-O4 165°; C2-N3-O4-H18 98°; C1-C2-O5-C6 65°; C2-O5-C6-C7 -115°,0.87

C[C@H](NO)O[C@@H]1CS[C@@H](C)[C@@H]1F

conformer,shape,energy above the lowest (kcal/mol)
1,C1-C2-N3-O4 -178°; C2-N3-O4-H18 -127°; C1-C2-O5-C6 -141°; C2-O5-C6-C7 -153°,0.00
2,C1-C2-N3-O4 -178°; C2-N3-O4-H18 54°; C1-C2-O5-C6 -106°; C2-O5-C6-C7 -78°,0.89
3,C1-C2-N3-O4 180°; C2-N3-O4-H18 -129°; C1-C2-O5-C6 -143°; C2-O5-C6-C7 -164°,1.58
4,C1-C2-N3-O4 62°; C2-N3-O4-H18 124°; C1-C2-O5-C6 -163°; C2-O5-C6-C7 -149°,1.67
5,C1-C2-N3-O4 -173°; C2-N3-O4-H18 53°; C1-C2-O5-C6 -122°; C2-O5-C6-C7 -161°,1.97